**Computed torsional profiles (isolated molecules, the rest relaxed at each angle, atoms numbered as in the SMILES, hydrogens last, ±0.1 kcal/mol)**

CC(C)(C)CN:

{"c1_c2_c5_n6_angle_degrees": 0, "relative_energy_kcal_per_mol": 5.7}
{"c1_c2_c5_n6_angle_degrees": 15, "relative_energy_kcal_per_mol": 4.7}
{"c1_c2_c5_n6_angle_degrees": 30, "relative_energy_kcal_per_mol": 2.5}
{"c1_c2_c5_n6_angle_degrees": 45, "relative_energy_kcal_per_mol": 0.6}
{"c1_c2_c5_n6_angle_degrees": 60, "relative_energy_kcal_per_mol": 0.0}
{"c1_c2_c5_n6_angle_degrees": 75, "relative_energy_kcal_per_mol": 0.5}
{"c1_c2_c5_n6_angle_degrees": 90, "relative_energy_kcal_per_mol": 2.4}
{"c1_c2_c5_n6_angle_degrees": 105, "relative_energy_kcal_per_mol": 4.6}
{"c1_c2_c5_n6_angle_degrees": 120, "relative_energy_kcal_per_mol": 5.7}
{"c1_c2_c5_n6_angle_degrees": 135, "relative_energy_kcal_per_mol": 4.8}
{"c1_c2_c5_n6_angle_degrees": 150, "relative_energy_kcal_per_mol": 2.5}
{"c1_c2_c5_n6_angle_degrees": 165, "relative_energy_kcal_per_mol": 0.6}
{"c1_c2_c5_n6_angle_degrees": 180, "relative_energy_kcal_per_mol": 0.0}
{"c1_c2_c5_n6_angle_degrees": 195, "relative_energy_kcal_per_mol": 0.6}
{"c1_c2_c5_n6_angle_degrees": 210, "relative_energy_kcal_per_mol": 2.5}
{"c1_c2_c5_n6_angle_degrees": 225, "relative_energy_kcal_per_mol": 4.8}
{"c1_c2_c5_n6_angle_degrees": 240, "relative_energy_kcal_per_mol": 5.7}
{"c1_c2_c5_n6_angle_degrees": 255, "relative_energy_kcal_per_mol": 4.6}
{"c1_c2_c5_n6_angle_degrees": 270, "relative_energy_kcal_per_mol": 2.4}
{"c1_c2_c5_n6_angle_degrees": 285, "relative_energy_kcal_per_mol": 0.5}
{"c1_c2_c5_n6_angle_degrees": 300, "relative_energy_kcal_per_mol": 0.0}
{"c1_c2_c5_n6_angle_degrees": 315, "relative_energy_kcal_per_mol": 0.6}
{"c1_c2_c5_n6_angle_degrees": 330, "relative_energy_kcal_per_mol": 2.5}
{"c1_c2_c5_n6_angle_degrees": 345, "relative_energy_kcal_per_mol": 4.7}

O=C1C=C(Cc2ccccc2)C(=O)O1:

{"c3_c4_c5_c6_angle_degrees": 0, "relative_energy_kcal_per_mol": 0.0}
{"c3_c4_c5_c6_angle_degrees": 15, "relative_energy_kcal_per_mol": 0.2}
{"c3_c4_c5_c6_angle_degrees": 30, "relative_energy_kcal_per_mol": 0.7}
{"c3_c4_c5_c6_angle_degrees": 45, "relative_energy_kcal_per_mol": 1.4}
{"c3_c4_c5_c6_angle_degrees": 60, "relative_energy_kcal_per_mol": 1.6}
{"c3_c4_c5_c6_angle_degrees": 75, "relative_energy_kcal_per_mol": 1.3}
{"c3_c4_c5_c6_angle_degrees": 90, "relative_energy_kcal_per_mol": 0.8}
{"c3_c4_c5_c6_angle_degrees": 105, "relative_energy_kcal_per_mol": 0.7}
{"c3_c4_c5_c6_angle_degrees": 120, "relative_energy_kcal_per_mol": 1.2}
{"c3_c4_c5_c6_angle_degrees": 135, "relative_energy_kcal_per_mol": 2.2}
{"c3_c4_c5_c6_angle_degrees": 150, "relative_energy_kcal_per_mol": 3.4}
{"c3_c4_c5_c6_angle_degrees": 165, "relative_energy_kcal_per_mol": 4.6}
{"c3_c4_c5_c6_angle_degrees": 180, "relative_energy_kcal_per_mol": 5.2}
{"c3_c4_c5_c6_angle_degrees": 195, "relative_energy_kcal_per_mol": 4.6}
{"c3_c4_c5_c6_angle_degrees": 210, "relative_energy_kcal_per_mol": 3.4}
{"c3_c4_c5_c6_angle_degrees": 225, "relative_energy_kcal_per_mol": 2.2}
{"c3_c4_c5_c6_angle_degrees": 240, "relative_energy_kcal_per_mol": 1.2}
{"c3_c4_c5_c6_angle_degrees": 255, "relative_energy_kcal_per_mol": 0.7}
{"c3_c4_c5_c6_angle_degrees": 270, "relative_energy_kcal_per_mol": 0.8}
{"c3_c4_c5_c6_angle_degrees": 285, "relative_energy_kcal_per_mol": 1.3}
{"c3_c4_c5_c6_angle_degrees": 300, "relative_energy_kcal_per_mol": 1.6}
{"c3_c4_c5_c6_angle_degrees": 315, "relative_energy_kcal_per_mol": 1.4}
{"c3_c4_c5_c6_angle_degrees": 330, "relative_energy_kcal_per_mol": 0.7}
{"c3_c4_c5_c6_angle_degrees": 345, "relative_energy_kcal_per_mol": 0.2}

C=C[C@@H](C#CC)OC#N:

{"c1_c2_c3_c4_angle_degrees": 0, "relative_energy_kcal_per_mol": 0.0}
{"c1_c2_c3_c4_angle_degrees": 15, "relative_energy_kcal_per_mol": 0.1}
{"c1_c2_c3_c4_angle_degrees": 30, "relative_energy_kcal_per_mol": 0.7}
{"c1_c2_c3_c4_angle_degrees": 45, "relative_energy_kcal_per_mol": 1.7}
{"c1_c2_c3_c4_angle_degrees": 60, "relative_energy_kcal_per_mol": 2.4}
{"c1_c2_c3_c4_angle_degrees": 75, "relative_energy_kcal_per_mol": 2.3}
{"c1_c2_c3_c4_angle_degrees": 90, "relative_energy_kcal_per_mol": 1.4}
{"c1_c2_c3_c4_angle_degrees": 105, "relative_energy_kcal_per_mol": 0.6}
{"c1_c2_c3_c4_angle_degrees": 120, "relative_energy_kcal_per_mol": 0.2}
{"c1_c2_c3_c4_angle_degrees": 135, "relative_energy_kcal_per_mol": 0.4}
{"c1_c2_c3_c4_angle_degrees": 150, "relative_energy_kcal_per_mol": 1.0}
{"c1_c2_c3_c4_angle_degrees": 165, "relative_energy_kcal_per_mol": 1.8}
{"c1_c2_c3_c4_angle_degrees": 180, "relative_energy_kcal_per_mol": 2.3}
{"c1_c2_c3_c4_angle_degrees": 195, "relative_energy_kcal_per_mol": 2.2}
{"c1_c2_c3_c4_angle_degrees": 210, "relative_energy_kcal_per_mol": 1.6}
{"c1_c2_c3_c4_angle_degrees": 225, "relative_energy_kcal_per_mol": 1.0}
{"c1_c2_c3_c4_angle_degrees": 240, "relative_energy_kcal_per_mol": 0.9}
{"c1_c2_c3_c4_angle_degrees": 255, "relative_energy_kcal_per_mol": 1.2}
{"c1_c2_c3_c4_angle_degrees": 270, "relative_energy_kcal_per_mol": 1.9}
{"c1_c2_c3_c4_angle_degrees": 285, "relative_energy_kcal_per_mol": 2.6}
{"c1_c2_c3_c4_angle_degrees": 300, "relative_energy_kcal_per_mol": 2.8}
{"c1_c2_c3_c4_angle_degrees": 315, "relative_energy_kcal_per_mol": 2.2}
{"c1_c2_c3_c4_angle_degrees": 330, "relative_energy_kcal_per_mol": 1.3}
{"c1_c2_c3_c4_angle_degrees": 345, "relative_energy_kcal_per_mol": 0.4}

Cc1cccc(CC#N)c1:

{"c5_c6_c7_c8_angle_degrees": 0, "relative_energy_kcal_per_mol": 0.1}
{"c5_c6_c7_c8_angle_degrees": 15, "relative_energy_kcal_per_mol": 0.1}
{"c5_c6_c7_c8_angle_degrees": 30, "relative_energy_kcal_per_mol": 0.2}
{"c5_c6_c7_c8_angle_degrees": 45, "relative_energy_kcal_per_mol": 0.4}
{"c5_c6_c7_c8_angle_degrees": 60, "relative_energy_kcal_per_mol": 0.5}
{"c5_c6_c7_c8_angle_degrees": 75, "relative_energy_kcal_per_mol": 0.6}
{"c5_c6_c7_c8_angle_degrees": 90, "relative_energy_kcal_per_mol": 0.6}
{"c5_c6_c7_c8_angle_degrees": 105, "relative_energy_kcal_per_mol": 0.6}
{"c5_c6_c7_c8_angle_degrees": 120, "relative_energy_kcal_per_mol": 0.4}
{"c5_c6_c7_c8_angle_degrees": 135, "relative_energy_kcal_per_mol": 0.3}
{"c5_c6_c7_c8_angle_degrees": 150, "relative_energy_kcal_per_mol": 0.1}
{"c5_c6_c7_c8_angle_degrees": 165, "relative_energy_kcal_per_mol": 0.0}
{"c5_c6_c7_c8_angle_degrees": 180, "relative_energy_kcal_per_mol": 0.0}
{"c5_c6_c7_c8_angle_degrees": 195, "relative_energy_kcal_per_mol": 0.0}
{"c5_c6_c7_c8_angle_degrees": 210, "relative_energy_kcal_per_mol": 0.1}
{"c5_c6_c7_c8_angle_degrees": 225, "relative_energy_kcal_per_mol": 0.3}
{"c5_c6_c7_c8_angle_degrees": 240, "relative_energy_kcal_per_mol": 0.4}
{"c5_c6_c7_c8_angle_degrees": 255, "relative_energy_kcal_per_mol": 0.6}
{"c5_c6_c7_c8_angle_degrees": 270, "relative_energy_kcal_per_mol": 0.6}
{"c5_c6_c7_c8_angle_degrees": 285, "relative_energy_kcal_per_mol": 0.6}
{"c5_c6_c7_c8_angle_degrees": 300, "relative_energy_kcal_per_mol": 0.5}
{"c5_c6_c7_c8_angle_degrees": 315, "relative_energy_kcal_per_mol": 0.4}
{"c5_c6_c7_c8_angle_degrees": 330, "relative_energy_kcal_per_mol": 0.2}
{"c5_c6_c7_c8_angle_degrees": 345, "relative_energy_kcal_per_mol": 0.1}